Distorted molecules: calculated positions (Å), displacements from the relaxed shape (Å), forces (eV/Å, ±0.009) and work on the way back, half of force times distance (eV); atoms in the order of the SMILES, hydrogens last

O=C1[C@H](CO)CC[C@@H]1B(O)O

Positions:
O1 1.077 -1.877 -0.005
C2 0.896 -0.655 -0.077
C3 0.880 0.213 1.057
C4 0.384 -0.446 2.330
O5 -1.097 -0.876 2.061
C6 0.070 1.478 0.628
C7 0.399 1.530 -0.935
C8 0.491 0.035 -1.290
B9 -0.903 -0.631 -1.928
O10 -1.117 -1.912 -1.962
O11 -1.765 0.243 -2.523
H12 1.898 0.493 1.295
H13 0.453 0.181 3.193
H14 0.920 -1.394 2.467
H15 -1.264 -1.431 2.662
H16 -1.015 1.236 0.692
H17 0.321 2.381 1.192
H18 -0.329 2.078 -1.501
H19 1.352 2.020 -1.093
H20 1.237 -0.132 -2.095
H21 -0.271 -2.369 -1.448
H22 -2.574 -0.264 -2.767

Displacements:
O1 -0.043 0.010 0.051
C2 0.018 0.044 0.027
C3 0.024 -0.025 -0.041
C4 0.067 0.009 0.002
O5 -0.054 -0.092 -0.012
C6 0.008 0.034 0.036
C7 -0.012 0.003 -0.034
C8 0.008 -0.027 0.052
B9 -0.048 -0.054 -0.005
O10 -0.069 0.007 -0.038
O11 0.027 -0.004 -0.060
H12 0.001 -0.035 0.014
H13 0.058 -0.021 -0.005
H14 0.015 -0.038 -0.044
H15 0.026 0.088 0.028
H16 -0.013 -0.004 -0.018
H17 0.024 0.023 0.058
H18 -0.006 -0.017 -0.036
H19 -0.031 0.011 -0.066
H20 0.000 -0.004 0.018
H21 0.071 0.004 -0.002
H22 -0.030 -0.015 0.030

Forces:
O1 0.040 0.770 -0.299
C2 -0.326 -3.213 -1.015
C3 -0.857 2.254 2.929
C4 -2.299 -2.026 -1.586
O5 4.653 7.853 -6.594
C6 -0.090 -0.888 -1.512
C7 0.118 -0.223 1.521
C8 -0.767 0.664 -2.135
B9 1.423 2.937 0.247
O10 2.977 -3.937 2.002
O11 -1.149 -0.648 0.000
H12 0.543 0.296 -0.172
H13 -0.179 0.439 0.432
H14 -0.011 0.323 0.144
H15 -2.119 -6.783 7.213
H16 0.741 0.286 0.314
H17 -0.112 -0.241 -0.193
H18 -0.457 0.069 -0.180
H19 0.300 0.055 0.036
H20 -0.332 -0.111 0.337
H21 -2.992 1.396 -1.544
H22 0.893 0.727 0.058

Work:
O1 0.005
C2 0.087
C3 0.099
C4 0.088
O5 0.447
C6 0.043
C7 0.027
C8 0.068
B9 0.114
O10 0.155
O11 0.014
H12 0.006
H13 0.011
H14 0.009
H15 0.225
H16 0.008
H17 0.010
H18 -0.004
H19 0.006
H20 -0.003
H21 0.102
H22 0.018

Sum of the work: 1.533 eV. Energy above the relaxed shape: 1.571 eV

O/C(=C\C(F)(F)F)Cc1cccs1

Positions:
O1 -2.616 1.260 -0.016
C2 -1.416 0.602 0.059
C3 -1.252 -0.600 0.575
C4 -2.172 -1.494 1.251
F5 -2.331 -2.650 0.646
F6 -3.487 -0.937 1.341
F7 -1.869 -1.709 2.518
C8 -0.378 1.341 -0.670
C9 0.965 0.722 -0.768
C10 1.944 0.775 0.144
C11 3.149 -0.035 -0.208
C12 2.946 -0.657 -1.451
S13 1.408 -0.255 -2.121
H14 -3.344 0.782 0.420
H15 -0.140 -1.039 0.498
H16 -0.272 2.387 -0.040
H17 -0.773 1.681 -1.613
H18 1.965 1.256 1.023
H19 4.102 -0.085 0.266
H20 3.568 -1.338 -2.006

Displacements:
O1 -0.018 0.007 -0.017
C2 0.016 0.030 0.024
C3 -0.033 0.034 0.001
C4 0.047 -0.008 -0.006
F5 0.012 0.033 -0.028
F6 -0.026 0.004 0.064
F7 0.024 0.010 -0.017
C8 -0.020 -0.046 -0.038
C9 -0.013 -0.008 -0.029
C10 -0.069 0.004 -0.009
C11 0.018 -0.029 0.047
C12 0.024 -0.029 0.002
S13 0.035 0.013 -0.038
H14 -0.059 0.044 -0.015
H15 0.087 0.016 -0.031
H16 -0.010 0.070 0.029
H17 -0.037 0.013 0.003
H18 -0.008 -0.086 -0.047
H19 0.055 0.011 -0.042
H20 -0.027 -0.073 -0.007

Forces:
O1 0.225 0.098 0.175
C2 -2.240 -0.077 -0.486
C3 4.039 -1.653 -0.083
C4 -2.614 1.141 0.564
F5 0.142 -0.469 -0.118
F6 1.305 -0.419 -0.451
F7 0.507 -0.406 0.365
C8 0.692 3.476 1.808
C9 -0.415 -0.198 -0.692
C10 3.263 -2.835 -2.093
C11 -2.296 0.105 -2.403
C12 -0.393 0.907 1.381
S13 0.112 -0.198 0.214
H14 0.771 -0.028 -0.154
H15 -2.745 0.946 0.252
H16 -0.112 -2.323 -1.472
H17 -0.152 -0.113 -0.417
H18 -0.479 1.907 2.897
H19 0.155 0.042 0.651
H20 0.236 0.100 0.061

Work:
O1 0.003
C2 0.025
C3 0.095
C4 0.068
F5 0.005
F6 0.032
F7 -0.001
C8 0.121
C9 -0.014
C10 0.109
C11 0.079
C12 0.016
S13 0.003
H14 0.022
H15 0.116
H16 0.102
H17 -0.001
H18 0.148
H19 0.009
H20 0.007

Sum of the work: 0.945 eV. Energy above the relaxed shape: 1.005 eV

N#CC(=O)/C=C/[C@H](O)CO

Positions:
N1 -3.520 -1.963 0.312
C2 -3.069 -1.145 0.784
C3 -2.655 0.426 1.094
O4 -3.424 1.266 1.652
C5 -1.217 0.699 0.923
C6 -0.362 -0.316 0.516
C7 1.216 -0.053 0.282
O8 1.525 1.287 0.686
C9 1.471 -0.320 -1.318
O10 2.894 -0.118 -1.396
H11 -0.956 1.600 1.159
H12 -0.725 -1.228 0.077
H13 1.581 -0.843 0.694
H14 2.330 1.548 0.509
H15 0.995 0.509 -1.909
H16 1.193 -1.338 -1.451
H17 3.076 -0.060 -2.078

Displacements:
N1 -0.027 0.041 -0.042
C2 0.061 -0.193 0.116
C3 -0.005 0.029 0.031
O4 0.018 0.064 0.159
C5 0.002 0.049 0.031
C6 0.023 -0.035 0.102
C7 0.141 0.009 0.066
O8 0.102 0.053 0.050
C9 0.021 -0.053 -0.076
O10 0.043 -0.074 -0.085
H11 -0.084 -0.032 -0.017
H12 0.037 0.034 -0.068
H13 -0.037 -0.029 -0.110
H14 0.007 0.163 0.179
H15 0.091 0.055 -0.054
H16 0.000 -0.057 0.106
H17 -0.038 -0.075 0.152

Forces:
N1 -7.637 -14.819 -7.973
C2 7.610 17.954 8.141
C3 -1.565 0.528 2.622
O4 2.186 -3.576 -2.513
C5 -1.133 -7.243 -2.174
C6 1.156 3.503 -0.445
C7 -5.498 4.766 -4.700
O8 -7.023 -3.570 1.541
C9 1.025 2.962 2.969
O10 -9.491 -3.217 32.373
H11 1.880 5.029 1.392
H12 -0.213 -0.422 0.384
H13 3.551 -4.118 3.301
H14 6.580 1.418 -1.673
H15 -0.077 -1.321 0.388
H16 -0.359 -0.667 -0.859
H17 9.010 2.795 -32.776

Work:
N1 0.033
C2 1.028
C3 -0.052
O4 0.295
C5 0.212
C6 0.071
C7 0.521
O8 0.414
C9 0.181
O10 1.461
H11 0.171
H12 0.024
H13 0.188
H14 0.011
H15 0.050
H16 0.027
H17 2.767

Sum of the work: 7.402 eV. Energy above the relaxed shape: 6.565 eV

FCOCOCc1ccc(Cl)cc1

Positions:
F1 3.972 2.395 0.708
C2 3.632 1.090 0.407
O3 2.451 1.057 -0.301
C4 1.311 1.307 0.500
O5 1.038 0.255 1.373
C6 0.619 -0.935 0.708
C7 -0.737 -0.795 0.071
C8 -1.805 -0.319 0.953
C9 -3.083 -0.230 0.262
C10 -3.256 -0.564 -1.077
Cl11 -4.829 -0.430 -1.787
C12 -2.193 -1.000 -1.852
C13 -0.934 -1.108 -1.269
H14 4.407 0.683 -0.233
H15 3.553 0.557 1.354
H16 1.465 2.186 1.121
H17 0.498 1.468 -0.208
H18 0.599 -1.695 1.486
H19 1.357 -1.228 -0.042
H20 -1.673 -0.090 1.868
H21 -3.926 0.110 0.843
H22 -2.349 -1.246 -2.893
H23 -0.097 -1.438 -1.870

Displacements:
F1 0.000 0.000 0.000
C2 0.000 0.000 0.000
O3 0.000 0.000 0.000
C4 0.000 0.000 0.000
O5 0.000 0.000 0.000
C6 0.000 0.000 0.000
C7 0.000 0.000 0.000
C8 0.017 0.031 0.125
C9 0.000 0.000 0.000
C10 0.000 0.000 0.000
Cl11 0.000 0.000 0.000
C12 0.000 0.000 0.000
C13 0.000 0.000 0.000
H14 0.000 0.000 0.000
H15 0.000 0.000 0.000
H16 0.000 0.000 0.000
H17 0.000 0.000 0.000
H18 0.000 0.000 0.000
H19 0.000 0.000 0.000
H20 0.000 0.000 0.000
H21 0.000 0.000 0.000
H22 0.000 0.000 0.000
H23 0.000 0.000 0.000

Forces:
F1 0.001 -0.001 0.001
C2 -0.021 0.020 0.030
O3 -0.017 -0.005 -0.001
C4 -0.005 0.020 -0.025
O5 -0.004 0.004 0.017
C6 0.189 -0.107 -0.198
C7 -0.771 0.752 2.111
C8 -1.645 -2.608 -10.682
C9 1.458 0.232 2.026
C10 0.334 -0.010 0.238
Cl11 0.026 0.017 0.048
C12 -0.019 -0.008 -0.024
C13 -0.318 0.158 0.351
H14 0.024 -0.011 -0.022
H15 -0.001 -0.003 0.000
H16 0.005 0.000 0.000
H17 0.008 -0.011 0.004
H18 0.005 -0.003 -0.001
H19 0.044 -0.004 0.027
H20 0.868 1.548 6.174
H21 -0.194 0.006 -0.135
H22 0.000 0.003 0.000
H23 0.035 0.009 0.061

Work:
F1 0.000
C2 0.000
O3 0.000
C4 0.000
O5 0.000
C6 0.000
C7 0.000
C8 0.722
C9 0.000
C10 0.000
Cl11 0.000
C12 0.000
C13 0.000
H14 0.000
H15 0.000
H16 0.000
H17 0.000
H18 0.000
H19 0.000
H20 0.000
H21 0.000
H22 0.000
H23 0.000

Sum of the work: 0.722 eV. Energy above the relaxed shape: 0.670 eV